Enthalpies of homolysis of C=CC1CC(Cl)C(=O)O1, calculated (isolated molecules, 298.15 K, ±2 kJ/mol)

| bond | radicals formed | enthalpy of homolysis (kJ/mol) |
| --- | --- | --- |
| C-H | [CH]=CC1CC(Cl)C(=O)O1 + [H] | 468 |
| C-H | C=[C]C1CC(Cl)C(=O)O1 + [H] | 461 |
| C-C | [CH]=C + O=C1O[CH]CC1Cl | 421 |
| C-H | C=CC1[CH]C(Cl)C(=O)O1 + [H] | 415 |
| C-H | C=CC1C[C](Cl)C(=O)O1 + [H] | 381 |
| C-H | C=C[C]1CC(Cl)C(=O)O1 + [H] | 349 |
| C-Cl | C=CC1C[CH]C(=O)O1 + [Cl] | 319 |